Computed heats of reaction (isolated molecules, 298.15 K, machine-learned potential, ±3 kJ/mol)

reaction	heat of reaction (kJ/mol)	Gibbs energy of reaction (kJ/mol)
CCCNCC(C)(O)OC = CCCNCC(C)=O + CO	41	-18
CCCNCC(C)=NO + O = CCCNCC(C)=O + NO	45	39
CCC + CNCC(F)(F)F = CCCNCC(F)(F)F + C	-19	-13
CCC(Cl)NCC(F)(F)F + Cl = CCCNCC(F)(F)F + ClCl	150	146
CC(Cl)CNCC(N)=O + Cl = CCCNCC(N)=O + ClCl	136	131
CCCNCC + NC=O = CCCNCC(N)=O + C	-43	-33